**Geometry (calculated, gas phase, Å, at the energy minimum)**

**COC[C@H]1C=C[C@@H](c2ccc([N+](=O)[O-])cc2)C=C1, C14H15NO3**

33
COC[C@H]1C=C[C@@H](c2ccc([N+](=O)[O-])cc2)C=C1 C14H15NO3
C -2.1679 -0.5263 -2.3617
C 2.0239 1.4676 0.6244
C -2.5558 -0.5544 0.1044
H -2.0129 -1.1657 -3.2403
C 1.4373 -0.3361 2.6638
H -0.5515 -1.8929 2.2392
H -0.7879 0.6031 -4.2681
C -0.5006 -1.2843 1.3302
N 3.8930 2.3681 1.9457
H -3.4559 0.0489 0.0706
C 2.5019 0.5442 2.8189
C -0.9755 1.2009 -3.3712
H 2.2745 2.1780 -0.1473
H 1.2070 -1.0373 3.4550
C 0.6649 -0.3262 1.5050
O -1.0992 0.3807 -2.2317
H -0.1341 1.8672 -3.2035
H 0.3652 0.5869 -0.4144
C -2.2581 -1.3867 -1.1057
C -0.2554 -2.1900 0.1561
H -3.1097 -2.0562 -1.2826
C -1.7854 -0.5173 1.1898
C -1.0280 -2.2238 -0.9278
H -0.7681 -2.8869 -1.7453
H -1.8801 1.7958 -3.5284
O 4.1136 3.1451 1.0276
H 0.6245 -2.8198 0.2087
H 3.1115 0.5509 3.7084
C 2.7739 1.4320 1.7925
C 0.9671 0.5816 0.4860
H -2.0627 0.1154 2.0242
H -3.1090 0.0204 -2.5050
O 4.5395 2.3171 2.9825

Rotational constants (GHz): 0.797, 0.226, 0.189

**COC[C@H]1C=C[C@H](c2ccc([N+](=O)[O-])cc2)C=C1, C14H15NO3**

33
COC[C@H]1C=C[C@H](c2ccc([N+](=O)[O-])cc2)C=C1 C14H15NO3
C 0.0235 -0.5147 -2.1780
C 1.3487 0.3817 1.7511
C 0.4571 -0.8094 1.5747
H -0.3994 2.4122 -0.4665
H 2.5594 0.9631 5.5450
C -0.1512 1.5309 0.1129
H -3.2970 -0.2681 -4.1425
H 2.4733 -0.7869 5.8440
H 0.9518 -0.5869 -1.6272
C 1.9959 0.0478 5.3398
C -0.6152 -0.8232 0.7832
O -0.2445 -1.5589 -6.1257
O 1.9833 -0.2435 3.9615
C -2.3803 -0.3279 -3.5777
C -1.1235 -0.0562 -1.5259
H 0.8585 -1.2342 -4.0351
C -1.2241 -0.7778 -4.1915
H -2.0674 0.6265 0.2342
C -0.0163 -0.8783 -3.5147
H 0.9791 0.1690 5.7251
C 0.9202 1.5413 0.9053
H 2.3734 0.1005 1.4821
H -3.2107 0.3875 -1.7391
O -2.3533 -1.0686 -6.1800
H -1.2198 -1.7197 0.7150
C -2.3178 0.0335 -2.2370
H 0.3894 1.0139 3.5774
H 2.0003 1.7171 3.3230
H 0.7094 -1.6877 2.1541
H 1.5241 2.4397 0.9645
C 1.4039 0.8015 3.2166
C -1.0524 0.3402 -0.0626
N -1.2781 -1.1643 -5.6060

Rotational constants (GHz): 1.585, 0.142, 0.139

**C[S@@](=O)[C@@H]1C[C@@H]1Cl, C4H7ClOS**

14
C[S@@](=O)[C@@H]1C[C@@H]1Cl C4H7ClOS
H -0.9816 -2.8257 0.6563
H -0.2882 -2.0422 -0.7918
O -0.7578 -0.4917 2.3655
H 1.3355 1.0373 -1.6929
C 0.3885 0.9765 -1.1816
H 1.3553 0.2477 0.6852
H -0.9395 2.2426 0.0268
C -0.3036 -2.0561 0.2964
S -0.9339 -0.4858 0.8960
Cl -0.8908 0.4749 -2.2730
H 0.6916 -2.2115 0.7090
C 0.4015 0.5016 0.2391
C 0.0921 1.9404 -0.0835
H 0.8310 2.6919 0.1484

Rotational constants (GHz): 3.117, 1.272, 1.041

**C[S@@](=O)[C@H]1C[C@H]1Cl, C4H7ClOS**

14
C[S@@](=O)[C@H]1C[C@H]1Cl C4H7ClOS
C 0.6034 -0.6477 -1.3171
H -0.0692 -2.6746 -0.6903
H -0.1060 2.2244 -0.3812
H -0.3735 2.7681 1.2981
H 1.5330 -0.0970 -1.2780
Cl 1.8785 -2.2460 0.5904
C -0.5500 1.9717 0.5798
O -0.5351 0.1115 2.4379
S 0.2411 0.4982 1.2415
H -1.6178 1.7828 0.4864
H -1.3552 -0.6110 -0.1997
C 0.4947 -1.8080 -0.3863
H 0.1348 -0.7112 -2.2872
C -0.2787 -0.5611 -0.0943

Rotational constants (GHz): 3.213, 1.252, 1.018

**CS(=O)(=O)CC[C@@H](Cl)CF, C5H10ClFO2S**

20
CS(=O)(=O)CC[C@@H](Cl)CF C5H10ClFO2S
H 0.6860 -1.3472 1.4204
O 2.4897 0.4550 0.3402
H -0.3066 -1.6224 -0.0325
C -2.2393 2.0717 0.1863
H 0.0484 1.1377 1.2302
C 0.2623 -0.8834 0.5308
H -1.2258 0.0472 1.7522
C -0.5975 0.3179 0.9056
F -2.9276 1.8664 1.3678
C -1.4900 0.8264 -0.2160
H 2.8114 -2.3314 0.1816
H -2.9572 2.3601 -0.5780
H 3.3734 -1.6294 -1.3590
S 1.6487 -0.3837 -0.4644
H 1.8567 -2.5688 -1.3249
C 2.5028 -1.8983 -0.7656
H -1.5257 2.8801 0.3528
Cl -2.6591 -0.4494 -0.6958
H -0.9093 1.0430 -1.1097
O 1.1588 0.1085 -1.7222

Rotational constants (GHz): 1.844, 0.516, 0.463

**COC(=O)[C@@H]1O[C@@]2(/C=N\OC(N)=O)NCSC[C@@H]2[C@@H]1S(N)(=O)=O, C10H16N4O7S2**

39
COC(=O)[C@@H]1O[C@@]2(/C=N\OC(N)=O)NCSC[C@@H]2[C@@H]1S(N)(=O)=O C10H16N4O7S2
N -1.2665 -0.5038 2.4039
H -0.9454 -1.6467 -3.4051
H -0.7565 -1.0617 3.0801
C 1.4073 -1.1896 -1.3022
H 2.1795 -1.8085 0.5379
C 1.9336 0.3423 0.7523
C 1.4610 -1.0539 0.2179
C -3.1748 -1.8998 -1.1025
S 2.1819 1.6433 -0.4536
O 0.2278 -1.3576 0.8427
H 0.0526 2.6527 1.5234
C 0.1047 -1.4773 -3.1997
C -1.1673 0.5438 0.2357
H 4.1602 2.0477 -1.3264
N 3.6130 1.2284 -1.1065
N -3.4903 -1.1663 -2.2022
C -1.8160 0.6819 3.0255
C 0.8485 0.6340 1.8062
H 2.9069 0.2574 1.2279
O 0.1965 -1.3967 -1.7675
H 0.4430 -0.5406 -3.6352
C -0.3690 -0.1675 1.3242
H 1.1818 0.0795 2.6878
H -2.4395 1.2022 2.3008
O 2.4203 2.8599 0.2577
N -2.0949 0.0548 -0.4882
H -0.9492 1.5737 -0.0082
S -0.6037 1.8677 3.7262
O 1.1061 1.5704 -1.3975
C 0.5050 2.0318 2.2934
H 1.3862 2.5577 2.6516
O -3.4968 -3.0369 -0.8996
H 0.7156 -2.2969 -3.5665
H -2.4418 0.3914 3.8649
H -3.3604 -0.1717 -2.1608
O -2.3688 -1.2797 -0.1766
H 3.5356 0.5320 -1.8381
O 2.4151 -1.1542 -1.9737
H -4.2408 -1.5431 -2.7499

Rotational constants (GHz): 0.287, 0.235, 0.152